Calculated acidities (isolated molecules, 298.15 K, from a machine-learned potential, ±2 kJ/mol)

CC(C)CC(C)N

ion formed: atom | deprotonation enthalpy (kJ/mol)
CC(C)CC(C)[NH-]: N | 1640.1

CC(C)CC(N)C(C)(C)C

CC(C)CC([NH-])C(C)(C)C: N | 1628.0